**Effects of one substituent (computed, isolated molecules, 298.15 K, ±1.9 kJ/mol)**

**Bond dissociation enthalpy**

substituent: molecule, product, bond dissociation enthalpy (kJ/mol)
ethynyl: C#CCC(=O)N(C)CCl, C#C[CH2] + CN([C]=O)CCl, 312
cyclopropyl: CN(CCl)C(=O)CC1CC1, CN([C]=O)CCl + [CH2]C1CC1, 351
methyl: CCC(=O)N(C)CCl, [CH2]C + CN([C]=O)CCl, 363
isopropyl: CC(C)CC(=O)N(C)CCl, [CH2]C(C)C + CN([C]=O)CCl, 366
hydroxymethyl: CN(CCl)C(=O)CCO, CN([C]=O)CCl + [CH2]CO, 377

substituent: molecule, product, bond dissociation enthalpy (kJ/mol)
mercapto: OCc1nc(S)cs1, OCc1nc(S)[c]s1 + [H], 500
bromo: OCc1nc(Br)cs1, OCc1nc(Br)[c]s1 + [H], 503
acetyl: CC(=O)c1csc(CO)n1, CC(=O)c1[c]sc(CO)n1 + [H], 503
formyl: O=Cc1csc(CO)n1, O=Cc1[c]sc(CO)n1 + [H], 503
methylsulfonyl: CS(=O)(=O)c1csc(CO)n1, CS(=O)(=O)c1[c]sc(CO)n1 + [H], 507

**Deprotonation enthalpy**

substituent: molecule, product, deprotonation enthalpy (kJ/mol)
formyl: O=CC1CCN1, O=C[C-]1CCN1, 1543
acetyl: CC(=O)C1CCN1, CC(=O)[C-]1CCN1, 1554
carboxy: O=C(O)C1CCN1, O=C(O)[C-]1CCN1, 1571
methoxycarbonyl: COC(=O)C1CCN1, COC(=O)[C-]1CCN1, 1583
carbamoyl: NC(=O)C1CCN1, NC(=O)[C-]1CCN1, 1597